Distorted molecules: computed positions (Å) and forces (eV/Å, ±0.009); atoms in the order of the SMILES, hydrogens last

C=C[C@H](OC/C=C\C#CC)B(O)O:

Energy above the relaxed shape: 1.938 eV

26
positions, forces
C 0.192 -0.245 2.476 -1.029 0.879 3.437
C 0.954 -0.208 1.423 0.005 -0.291 -1.520
C 0.717 -1.038 0.171 4.280 0.703 0.605
O -0.402 -1.783 0.199 -2.857 0.015 -0.722
C -1.490 -0.985 -0.255 -2.860 -1.688 -0.014
C -1.572 -0.760 -1.765 1.097 1.941 5.309
C -1.351 0.466 -2.174 0.544 2.054 -2.433
C -1.058 1.692 -1.480 0.834 4.388 4.437
C -0.826 2.701 -0.681 -2.394 -10.276 -7.951
C -0.538 3.826 -0.035 -1.053 5.130 2.160
B 1.878 -2.148 0.090 2.675 2.218 -0.017
O 3.236 -1.702 0.132 -0.906 -2.188 -0.395
O 1.581 -3.437 -0.030 2.022 -0.535 -0.042
H 0.456 0.420 3.383 -0.567 -1.241 -1.572
H -0.689 -0.886 2.576 0.359 0.229 -0.108
H 1.773 0.469 1.460 0.736 0.247 -0.438
H 0.846 -0.347 -0.689 -0.432 -0.433 0.114
H -2.417 -1.529 0.085 0.820 0.278 -0.380
H -1.555 -0.040 0.266 0.481 0.343 0.046
H -1.600 -1.515 -2.410 -0.436 -3.025 -2.436
H -1.312 0.539 -3.268 -0.088 0.458 0.269
H 0.031 4.554 -0.594 0.238 0.097 -0.253
H -1.516 4.339 0.249 1.232 -0.413 -0.015
H -0.010 3.560 0.830 0.798 0.141 1.628
H 3.843 -2.488 0.002 -1.086 1.431 0.301
H 0.661 -3.500 0.008 -2.417 -0.460 -0.008

N#CC(=O)CC(=O)c1cccs1:

Energy above the relaxed shape: 8.400 eV

17
positions, forces
N -1.055 -2.426 -3.460 5.767 2.645 3.535
C -0.058 -2.014 -2.817 -12.123 -3.647 -8.706
C 0.880 -1.887 -1.969 14.148 -2.228 3.147
O 2.123 -2.458 -2.363 -6.024 2.588 1.961
C 0.815 -1.173 -0.651 -6.044 -11.926 -4.560
C 0.339 -0.037 -0.914 -1.874 18.987 -0.912
O 0.604 0.719 -1.948 -1.520 -3.871 2.338
C -0.011 0.996 0.375 -0.610 -3.870 -1.943
C -0.274 0.488 1.622 0.129 -3.334 3.785
C -0.813 1.372 2.622 2.320 2.626 -9.341
C -0.898 2.598 1.801 -3.061 -0.951 8.955
S -0.626 2.585 0.268 1.429 -0.068 -4.345
H -0.349 -1.938 -0.321 2.762 2.057 -0.094
H 1.412 -1.379 0.047 5.021 -1.423 5.206
H -0.097 -0.610 2.017 -0.060 2.032 -1.559
H -1.045 1.440 3.580 -0.784 -0.598 3.999
H -1.441 3.286 2.467 0.525 0.982 -1.466

O=[N+]([O-])/C=C\CS:

Energy above the relaxed shape: 2.834 eV

12
positions, forces
O -0.354 -2.539 -1.576 -1.357 4.973 0.233
N -0.505 -1.233 -1.186 3.515 -3.343 -1.042
O -0.475 -0.199 -1.928 -0.728 -3.332 2.244
C -0.072 -1.310 0.390 -4.603 -4.433 -5.488
C 0.314 -0.249 0.873 2.953 8.594 5.962
C 0.712 1.205 0.240 0.335 -0.391 5.026
S -0.683 2.368 0.490 -0.540 -1.032 -1.383
H -0.517 -2.247 0.735 0.615 0.584 0.100
H 0.292 -0.171 2.046 0.520 -0.459 -2.242
H 0.998 0.999 -0.711 0.703 0.216 -2.846
H 1.640 1.774 0.868 -2.537 -2.021 -1.614
H -1.585 1.765 -0.419 1.125 0.647 1.048

C=C[C@H](CC(=O)O)OC(=O)COC(C)=O:

Energy above the relaxed shape: 2.557 eV

27
positions, forces
C -1.216 -1.617 1.971 -7.394 -6.355 -5.694
C -0.325 -0.824 2.228 6.306 4.908 -1.229
C 0.704 -0.227 1.205 -1.233 -1.112 2.867
C 0.630 1.317 1.203 5.094 -2.370 -1.708
C 1.230 1.862 2.444 -3.548 4.999 -1.930
O 1.577 1.373 3.427 2.013 -2.726 2.881
O 1.010 3.280 2.445 -1.122 -2.861 -4.288
O 0.369 -0.786 -0.037 1.931 1.267 -1.513
C 1.423 -0.640 -0.926 0.653 -2.574 -0.030
O 2.597 -0.396 -0.660 -2.588 0.234 -0.335
C 1.025 -1.266 -2.297 -1.413 3.239 0.675
O -0.416 -1.289 -2.558 2.244 1.460 0.815
C -0.904 0.010 -2.495 -4.483 -3.780 -0.769
C -2.424 -0.157 -2.656 0.334 -1.813 0.879
O -0.359 1.033 -2.389 2.387 1.912 0.466
H -2.000 -1.996 2.587 0.114 -0.044 1.036
H -1.490 -2.017 0.850 1.170 1.189 2.577
H -0.147 -0.524 3.183 0.477 1.009 2.620
H 1.681 -0.641 1.561 -0.507 0.844 -0.556
H -0.266 1.673 0.884 -2.745 1.142 -0.114
H 1.340 1.627 0.350 -0.816 -0.209 1.192
H 1.382 3.588 3.200 1.729 1.439 3.703
H 1.422 -2.205 -2.407 0.617 -2.279 0.014
H 1.484 -0.601 -3.000 0.306 0.219 -0.645
H -2.914 -0.683 -1.807 0.892 0.217 -0.150
H -2.922 0.758 -2.692 -0.544 1.537 -0.590
H -2.647 -0.836 -3.484 0.126 0.507 -0.173

COC/C(O)=C\C(=O)Cc1ccc(N)cc1:

Energy above the relaxed shape: 0.376 eV

31
positions, forces
C 1.604 -0.459 5.155 0.028 0.006 0.016
O 0.633 0.162 4.340 -0.013 0.008 -0.023
C 1.060 0.258 2.995 -0.005 0.001 0.012
C -0.074 0.867 2.210 -0.004 0.001 -0.020
O -1.194 1.101 2.907 -0.013 0.014 -0.035
C -0.023 1.174 0.899 -0.007 -0.004 0.034
C 1.166 0.952 0.091 0.028 0.005 -0.020
O 2.187 0.429 0.521 -0.010 -0.001 0.001
C 1.075 1.387 -1.362 0.070 -0.031 -0.009
C 0.122 0.501 -2.123 0.366 0.164 0.227
C 0.440 -0.839 -2.351 0.002 -0.013 -0.002
C -0.434 -1.681 -3.022 0.187 -0.357 -0.015
C -1.663 -1.204 -3.482 1.302 -2.066 0.065
N -2.519 -2.035 -4.213 -0.084 0.271 0.017
C -1.894 0.094 -3.222 -5.871 2.222 -2.272
C -1.104 0.968 -2.586 1.986 0.767 1.207
H 2.541 0.104 5.136 -0.017 -0.009 0.005
H 1.213 -0.477 6.168 0.001 -0.002 -0.011
H 1.796 -1.480 4.818 0.004 -0.004 0.002
H 1.308 -0.727 2.590 0.001 -0.001 -0.002
H 1.956 0.875 2.906 0.009 -0.001 0.003
H -1.019 0.829 3.819 0.009 -0.011 0.037
H -0.903 1.598 0.437 -0.004 0.003 0.002
H 2.080 1.334 -1.780 -0.022 0.007 0.018
H 0.729 2.421 -1.408 -0.005 0.008 0.001
H 1.386 -1.228 -1.994 0.000 0.004 0.003
H -0.164 -2.714 -3.196 0.064 -0.027 0.024
H -3.487 -1.762 -4.173 -0.013 0.027 -0.002
H -2.413 -3.015 -4.008 0.030 0.043 0.035
H -2.933 0.521 -3.617 2.126 -0.901 0.809
H -1.376 2.003 -2.422 -0.142 -0.124 -0.109

N[C@H](O)CO:

Energy above the relaxed shape: 0.270 eV

12
positions, forces
N -0.174 -0.655 -1.184 -1.274 -0.124 -0.448
C 0.573 -0.291 -0.016 3.349 2.051 -2.107
O 0.566 -1.303 0.874 -1.172 -0.903 1.778
C 0.004 1.037 0.516 1.178 -0.777 -0.271
O -1.302 0.763 0.910 -0.287 0.871 1.156
H -0.025 -0.072 -1.992 0.178 0.314 0.066
H 0.026 -1.594 -1.460 0.129 -0.494 0.018
H 1.698 -0.160 -0.319 -1.664 0.077 0.751
H -0.285 -1.220 1.354 0.619 -0.266 -0.246
H 0.128 1.825 -0.254 -0.381 -0.301 0.279
H 0.579 1.329 1.396 -0.171 0.048 -0.025
H -1.724 0.349 0.175 -0.502 -0.496 -0.951